**Calculated heats of reaction (gas phase, 298.15 K, ±0.9 kcal/mol)**

reaction: ΔH (kcal/mol), Gibbs energy of reaction (kcal/mol)
O=C1CCC(Cc2ccccc2)CC1Br + chlorine (ClCl) = O=C1CCC(Cc2ccccc2Cl)CC1Br + hydrogen chloride (Cl): -27.2, -26.1
O=C1CCC(Cc2ccccc2)CC1Br + methane (C) = CC1CCC(=O)C(Br)C1 + toluene (Cc1ccccc1): 3.3, -0.1
O=C1CCC(Cc2ccccc2)CC1Br + chlorine (ClCl) = O=C1C(Cl)CC(Cc2ccccc2)CC1Br + hydrogen chloride (Cl): -27.1, -26.3
O=C1CCC(Cc2ccccc2)CC1Br + nitric acid (O[N+](=O)[O-]) = O=C1CCC(Cc2ccc([N+](=O)[O-])cc2)CC1Br + water (O): -30.5, -28.7
O=C1CCC(Cc2ccccc2)CC1Br + hydrogen chloride (Cl) = O=C1CCC(Cc2ccccc2)CC1Cl + hydrogen bromide (Br): 2.5, 2.3
O=C1CCC(Cc2ccccc2)CC1Br + hydrogen cyanide (C#N) = N#CC1(O)CCC(Cc2ccccc2)CC1Br: -14.2, -2.3
O=C1CCC(Cc2ccccc2)CC1Br = O=C1C=CC(Cc2ccccc2)CC1 + hydrogen bromide (Br): 12.9, 1.7
O=C1CCC(Cc2ccccc2)CC1Br + hydroxylamine (NO) = ON=C1CCC(Cc2ccccc2)CC1Br + water (O): -9.0, -7.1